# Computed bonds broken and formed (isolated molecules, 298.15 K, bond dissociation enthalpies in kJ/mol, ±1.9 kJ/mol)

C=C(O)CCl + chloromethane (CCl) → methane (C) + C=C(O)C(Cl)Cl
Broken: H-C in C=C(O)CCl 356.5, C-Cl in chloromethane (CCl) 349.7
Formed: H-C in methane (C) 438.0, C-Cl in C=C(O)C(Cl)Cl 273.1
ΔH = 706.2 - 711.1 = -4.9 kJ/mol

C=C(O)CO + chloromethane (CCl) → C=C(O)COC + hydrogen chloride (Cl)
Broken: O-H in C=C(O)CO 439.4, C-Cl in chloromethane (CCl) 349.7
Formed: O-C in C=C(O)COC 350.3, H-Cl in hydrogen chloride (Cl) 431.1
ΔH = 789.1 - 781.4 = 7.7 kJ/mol

C=C(O)COC(C)=O + hydrogen ([H][H]) → methane (C) + C=C(O)COC=O
Broken: C-C in C=C(O)COC(C)=O 403.8, H-H in hydrogen ([H][H]) 435.4
Formed: C-H in methane (C) 438.0, C-H in C=C(O)COC=O 421.0
ΔH = 839.2 - 859.0 = -19.8 kJ/mol

C=C(O)COc1ccccc1 + chlorine (ClCl) → C=C(O)COc1cccc(Cl)c1 + hydrogen chloride (Cl)
Broken: C-H in C=C(O)COc1ccccc1 471.5, Cl-Cl in chlorine (ClCl) 242.0
Formed: C-Cl in C=C(O)COc1cccc(Cl)c1 404.9, H-Cl in hydrogen chloride (Cl) 431.1
ΔH = 713.5 - 836.0 = -122.5 kJ/mol

C=C(O)CS + chlorine (ClCl) → C=C(O)Cl + SCCl
Broken: C-C in C=C(O)CS 401.6, Cl-Cl in chlorine (ClCl) 242.0
Formed: C-Cl in C=C(O)Cl 392.3, C-Cl in SCCl 318.0
ΔH = 643.6 - 710.3 = -66.7 kJ/mol

C=C(O)Cc1ccc(C#N)cc1 + hydrogen sulfide (S) → N#Cc1ccc(CS)cc1 + vinyl alcohol (C=CO)
Broken: C-C in C=C(O)Cc1ccc(C#N)cc1 373.2, S-H in hydrogen sulfide (S) 380.5
Formed: C-S in N#Cc1ccc(CS)cc1 256.7, C-H in vinyl alcohol (C=CO) 457.5
ΔH = 753.7 - 714.2 = 39.5 kJ/mol

C=C(O)Cc1ccc(F)cc1 + water (O) → C=C(O)O + Cc1ccc(F)cc1
Broken: C-C in C=C(O)Cc1ccc(F)cc1 376.6, O-H in water (O) 496.4
Formed: C-O in C=C(O)O 472.1, C-H in Cc1ccc(F)cc1 375.1
ΔH = 873.0 - 847.2 = 25.8 kJ/mol